Distorted molecules: calculated positions (Å) and forces (kJ/mol/Å, ±0.9); atoms in the order of the SMILES, hydrogens last

**C=CCSCOC(F)(F)F**

Energy above the relaxed shape: 575.1 kJ/mol

atom x y z Fx Fy Fz
C1 -1.712 0.236 1.553 -55.4 -14.9 -580.8
C2 -1.922 0.262 0.194 -421.5 207.0 49.8
C3 -1.438 -0.713 -0.908 -425.1 -258.7 208.2
S4 -0.524 0.068 -2.013 268.8 264.1 -382.2
C5 0.756 0.679 -0.952 983.9 -1277.5 -1834.6
O6 1.447 -0.558 -0.445 62.2 258.1 -112.8
C7 2.428 -0.296 0.462 -648.7 -815.8 252.4
F8 3.028 -1.518 0.544 9.1 20.8 53.4
F9 3.286 0.510 0.368 485.1 616.4 -161.0
F10 1.754 -0.098 1.678 90.2 18.3 -63.0
H11 -2.041 0.833 2.294 -122.9 200.0 175.3
H12 -1.146 -0.551 1.743 270.1 -310.8 177.4
H13 -2.876 1.073 -0.188 316.9 -217.4 72.1
H14 -0.852 -1.608 -0.553 -109.6 68.4 12.7
H15 -2.396 -1.069 -1.658 226.6 60.1 245.4
H16 0.411 1.026 -0.328 -1008.3 1112.3 1914.3
H17 1.398 1.242 -1.571 78.8 69.7 -26.4

**O=[N+]([O-])c1ccc(CO/C=C/CF)cc1**

Energy above the relaxed shape: 23.5 kJ/mol

atom x y z Fx Fy Fz
O1 -0.150 -4.757 0.741 0.2 -1.4 -0.8
N2 -0.227 -3.819 1.520 -2.0 3.2 0.6
O3 -0.058 -3.898 2.727 0.9 -0.5 -0.6
C4 -0.551 -2.498 0.963 1.7 -2.5 1.2
C5 -0.777 -2.384 -0.398 0.2 -0.7 2.0
C6 -1.073 -1.129 -0.912 0.1 0.1 -2.7
C7 -1.145 -0.017 -0.077 -1.6 1.5 -0.3
C8 -1.517 1.329 -0.649 2.9 -1.5 -2.2
O9 -0.925 2.413 0.047 0.0 3.8 -8.4
C10 0.397 2.617 -0.163 21.5 4.5 4.0
C11 1.237 1.892 -0.906 86.9 -44.0 1.8
C12 2.716 2.224 -1.001 -355.0 451.7 -64.8
F13 2.947 2.730 -2.311 23.5 -56.7 51.2
C14 -0.913 -0.164 1.289 0.0 0.8 -0.4
C15 -0.610 -1.409 1.820 0.3 -0.3 1.7
H16 -0.711 -3.258 -1.027 0.0 0.0 -0.4
H17 -1.239 -1.016 -1.976 -0.7 0.3 0.8
H18 -2.589 1.488 -0.549 -1.6 0.3 -0.2
H19 -1.259 1.378 -1.710 -0.5 0.0 1.6
H20 0.732 3.492 0.378 0.7 -1.8 3.0
H21 0.919 1.007 -1.438 -9.0 -0.2 -0.1
H22 2.898 3.106 -0.334 18.5 -92.8 -32.3
H23 3.332 1.454 -0.822 213.7 -263.1 46.4
H24 -0.959 0.702 1.933 0.0 -0.3 -0.2
H25 -0.422 -1.548 2.873 -0.4 -0.1 -1.1